**Heats of reaction, calculated (isolated molecules, 298.15 K, machine-learned potential, ±0.03 eV)**

reaction: type, heat of reaction (eV), ΔG (eV), log10 K
CC(=O)COCS + ClCl = CC(=O)C(Cl)OCS + Cl: chlorination of a saturated carbon, -1.368, -1.338, 22.6
CC(=O)COCS(C)=O + C#N = CS(=O)COCC(C)(O)C#N: addition of hydrogen cyanide to the carbonyl group, -0.663, -0.143, 2.4
CC(=O)NCOCBr + ClCl = O=C(CCl)NCOCBr + Cl: chlorination of a saturated carbon, -1.142, -1.080, 18.3
CC(=O)NCOCC#N + ClCl = CC(=O)NC(Cl)OCC#N + Cl: chlorination of a saturated carbon, -1.211, -1.228, 20.8
CC(=O)NCOCCN + ClCl = NCCOCNC(=O)CCl + Cl: chlorination of a saturated carbon, -1.197, -1.169, 19.8
CC(=O)NCOCCO + ClCl = CC(=O)NC(Cl)OCCO + Cl: chlorination of a saturated carbon, -1.366, -1.311, 22.2
CC(=O)NCOCF + C = CC + O=CNCOCF: exchange of groups with methane, 0.448, 0.442, -7.5
CC(=O)NCOCN + ClCl = CC(=O)NC(Cl)OCN + Cl: chlorination of a saturated carbon, -1.248, -1.260, 21.3
CC(=O)OCOCBr + C = CC + O=COCOCBr: exchange of groups with methane, 0.458, 0.448, -7.6
CC(=O)OCOCC#N + C = CC + N#CCOCOC=O: exchange of groups with methane, 0.509, 0.466, -7.9
CC(=O)OCOCC=O + OO = CC(=O)OCOCC(=O)O + O: oxidation of the C(=O)-H group with hydrogen peroxide, -3.835, -3.778, 63.9
CC(=O)OCOCCN + C = CCOCOC(C)=O + CN: exchange of groups with methane, 0.246, 0.117, -2.0